Calculated proton affinities (isolated molecules, 298.15 K, ±0.4 kcal/mol)

CSC[N+](=O)[O-]:

ion formed,atom,proton affinity (kcal/mol)
C[SH+]C[N+](=O)[O-],S,183.3

CC(C)C=C=O:

ion formed,atom,proton affinity (kcal/mol)
CC(C)C=C=[OH+],O,167.4

CSCC(C)(C)S:

ion formed,atom,proton affinity (kcal/mol)
C[SH+]CC(C)(C)S,S,205.3
CSCC(C)(C)[SH2+],S,199.6

C=CC(=O)CC(=O)OC:

ion formed,atom,proton affinity (kcal/mol)
C=CC(=[OH+])CC(=O)OC,O,211.2
C=CC(=O)CC(=[OH+])OC,O,211.2